## Heats of reaction, calculated (isolated molecules, 298.15 K, ±0.6 kcal/mol)

reaction                               type                                ΔH (kcal/mol)  ΔG (kcal/mol)
CNC1CNC1S + ClCl → SC1NCC1NCCl + Cl    chlorination of a saturated carbon  -33.4          -32.7
CNC1CNC1S + ClCl → CNC1CNC1(S)Cl + Cl  chlorination of a saturated carbon  -34.8          -33.8